Conformers (computed, isolated molecules, atoms numbered as in the SMILES, hydrogens last, ±0.1 kcal/mol):

**CO[C@H](N)C(=O)NCS**

conformer	shape	energy above the lowest (kcal/mol)
1	C1-O2-C3-N4 -68°; O2-C3-N4-H14 173°; O2-C3-C5-O6 178°; C3-C5-N7-C8 -175°; C5-N7-C8-S9 76°	0.00
2	C1-O2-C3-N4 -158°; O2-C3-N4-H14 -53°; O2-C3-C5-O6 -25°; C3-C5-N7-C8 -176°; C5-N7-C8-S9 75°	0.90
3	C1-O2-C3-N4 -155°; O2-C3-N4-H14 66°; O2-C3-C5-O6 -41°; C3-C5-N7-C8 172°; C5-N7-C8-S9 -75°	1.09
4	C1-O2-C3-N4 -170°; O2-C3-N4-H14 49°; O2-C3-C5-O6 -95°; C3-C5-N7-C8 177°; C5-N7-C8-S9 -75°	2.66

**CO[C@H](N)C(=O)NCS(C)(=O)=O**

conformer	shape	energy above the lowest (kcal/mol)
1	C1-O2-C3-N4 -69°; O2-C3-N4-H17 172°; O2-C3-C5-O6 176°; C3-C5-N7-C8 -179°; C5-N7-C8-S9 98°	0.00
2	C1-O2-C3-N4 -68°; O2-C3-N4-H17 174°; O2-C3-C5-O6 168°; C3-C5-N7-C8 -179°; C5-N7-C8-S9 -97°	0.14
3	C1-O2-C3-N4 -169°; O2-C3-N4-H17 66°; O2-C3-C5-O6 -145°; C3-C5-N7-C8 162°; C5-N7-C8-S9 -91°	0.60
4	C1-O2-C3-N4 -155°; O2-C3-N4-H17 69°; O2-C3-C5-O6 -40°; C3-C5-N7-C8 176°; C5-N7-C8-S9 -98°	1.23